Electron affinities of radicals, computed (isolated molecules, 298.15 K, ±0.02 eV)

radical                       anion                          electron affinity (eV)
[NH]C(=O)COC(=O)C(N)C(F)(F)F  [NH-]C(=O)COC(=O)C(N)C(F)(F)F  3.664
NC(=O)[CH]OC(=O)C(N)C(F)(F)F  NC(=O)[CH-]OC(=O)C(N)C(F)(F)F  1.972
N[C](C(=O)OCC(N)=O)C(F)(F)F   NC(=O)COC(=O)[C-](N)C(F)(F)F   2.224
[NH]C(C(=O)OCC(N)=O)C(F)(F)F  [NH-]C(C(=O)OCC(N)=O)C(F)(F)F  2.786